Bond strengths of COc1cnccc1N, computed (gas phase, 298.15 K, machine-learned potential, ±0.02 eV)

bond	radicals formed	bond dissociation enthalpy (eV)
C-H	COc1cnc[c]c1N + [H]	4.921
C-H	COc1cn[c]cc1N + [H]	4.667
C-N	COc1[c]ccnc1 + [NH2]	4.607
C-H	COc1[c]nccc1N + [H]	4.584
C-O	C[O] + Nc1[c]cncc1	4.433
C-H	[CH2]Oc1cnccc1N + [H]	4.247
N-H	COc1cnccc1[NH] + [H]	4.055
C-O	[CH3] + Nc1ccncc1[O]	2.502